Calculated bond dissociation enthalpies (gas phase, 298.15 K, some bonds left out, machine-learned potential, ±0.02 eV):

ON=Cn1cccc1

bond,radicals formed,bond dissociation enthalpy (eV)
C-H,ON=Cn1[c]ccc1 + [H],5.218
C-H,ON=Cn1c[c]cc1 + [H],5.180
C-N,[CH]=NO + C1=C[N]C=C1,3.851
O-H,[O]N=Cn1cccc1 + [H],3.743
N-O,[OH] + [N]=Cn1cccc1,2.748

ON=Cn1ccnn1

bond,radicals formed,bond dissociation enthalpy (eV)
C-H,ON=Cn1[c]cnn1 + [H],5.274
C-H,ON=Cn1c[c]nn1 + [H],5.210
C-N,[CH]=NO + C1=CN=N[N]1,4.421
O-H,[O]N=Cn1ccnn1 + [H],3.757
N-O,[OH] + [N]=Cn1ccnn1,2.788

ON=Cn1cncn1

bond,radicals formed,bond dissociation enthalpy (eV)
C-H,ON=Cn1[c]ncn1 + [H],5.163
C-H,ON=Cn1cn[c]n1 + [H],5.160
C-H,ON=[C]n1cncn1 + [H],4.816
C-N,[CH]=NO + C1=NC=N[N]1,4.465
O-H,[O]N=Cn1cncn1 + [H],3.776
N-O,[OH] + [N]=Cn1cncn1,2.821

ON=Cn1cnnc1O

bond,radicals formed,bond dissociation enthalpy (eV)
C-O,ON=Cn1[c]nnc1 + [OH],5.237
C-H,ON=Cn1[c]nnc1O + [H],5.164
C-H,ON=[C]n1cnnc1O + [H],4.761
O-H,[O]N=Cn1cnnc1O + [H],3.793
C-N,[CH]=NO + OC1=NN=C[N]1,3.737
O-H,[O]c1nncn1C=NO + [H],3.582
N-O,[OH] + [N]=Cn1cnnc1O,2.813

ON=Cn1nccn1

bond,radicals formed,bond dissociation enthalpy (eV)
C-H,ON=Cn1n[c]cn1 + [H],5.230
O-H,[O]N=Cn1nccn1 + [H],3.742
N-O,[OH] + [N]=Cn1nccn1,2.786

ON=Cn1ncnn1

bond,radicals formed,bond dissociation enthalpy (eV)
C-H,ON=Cn1n[c]nn1 + [H],5.280
C-H,ON=[C]n1ncnn1 + [H],4.783
C-N,[CH]=NO + C1=N[N]N=N1,4.488
O-H,[O]N=Cn1ncnn1 + [H],3.723
N-O,[OH] + [N]=Cn1ncnn1,2.777

ON=Cn1nnnc1F

bond,radicals formed,bond dissociation enthalpy (eV)
C-F,ON=Cn1[c]nnn1 + [F],5.487
C-H,ON=[C]n1nnnc1F + [H],4.769
C-N,[CH]=NO + FC1=NN=N[N]1,4.159
O-H,[O]N=Cn1nnnc1F + [H],3.819
N-O,[OH] + [N]=Cn1nnnc1F,2.803